Bond dissociation enthalpy by substituent (computed, gas phase, 298.15 K, ±0.02 eV)

substituent: molecule | product | bond dissociation enthalpy (eV)
- aminomethyl: CN(C)CC(=O)NCCN | [CH2]N(C)C + NCCN[C]=O | 3.498
- dimethylamino: CN(C)CNC(=O)CN(C)C | CN(C)CN[C]=O + [CH2]N(C)C | 3.524
- H: CNC(=O)CN(C)C | CN[C]=O + [CH2]N(C)C | 3.528
- methyl: CCNC(=O)CN(C)C | CCN[C]=O + [CH2]N(C)C | 3.530
- ethyl: CCCNC(=O)CN(C)C | CCCN[C]=O + [CH2]N(C)C | 3.531
- amino: CN(C)CC(=O)NCN | [CH2]N(C)C + NCN[C]=O | 3.532
- vinyl: C=CCNC(=O)CN(C)C | C=CCN[C]=O + [CH2]N(C)C | 3.534
- cyclopropyl: CN(C)CC(=O)NCC1CC1 | [CH2]N(C)C + O=[C]NCC1CC1 | 3.538
- isopropyl: CC(C)CNC(=O)CN(C)C | CC(C)CN[C]=O + [CH2]N(C)C | 3.540
- methoxy: COCNC(=O)CN(C)C | COCN[C]=O + [CH2]N(C)C | 3.540
- acetyl: CC(=O)CNC(=O)CN(C)C | CC(=O)CN[C]=O + [CH2]N(C)C | 3.543
- tert-butyl: CN(C)CC(=O)NCC(C)(C)C | [CH2]N(C)C + CC(C)(C)CN[C]=O | 3.546
- ethynyl: C#CCNC(=O)CN(C)C | C#CCN[C]=O + [CH2]N(C)C | 3.553
- 4-aminophenyl: CN(C)CC(=O)NCc1ccc(N)cc1 | [CH2]N(C)C + Nc1ccc(CN[C]=O)cc1 | 3.555
- formyl: CN(C)CC(=O)NCC=O | [CH2]N(C)C + O=[C]NCC=O | 3.556
- methylthio: CSCNC(=O)CN(C)C | CSCN[C]=O + [CH2]N(C)C | 3.558
- benzyl: CN(C)CC(=O)NCCc1ccccc1 | [CH2]N(C)C + O=[C]NCCc1ccccc1 | 3.564
- methoxycarbonyl: COC(=O)CNC(=O)CN(C)C | COC(=O)CN[C]=O + [CH2]N(C)C | 3.567
- acetoxy: CC(=O)OCNC(=O)CN(C)C | CC(=O)OCN[C]=O + [CH2]N(C)C | 3.569
- phenyl: CN(C)CC(=O)NCc1ccccc1 | [CH2]N(C)C + O=[C]NCc1ccccc1 | 3.570
- carboxy: CN(C)CC(=O)NCC(=O)O | [CH2]N(C)C + O=[C]NCC(=O)O | 3.578
- acetamido: CC(=O)NCNC(=O)CN(C)C | CC(=O)NCN[C]=O + [CH2]N(C)C | 3.583
- fluoro: CN(C)CC(=O)NCF | [CH2]N(C)C + O=[C]NCF | 3.587
- hydroxymethyl: CN(C)CC(=O)NCCO | [CH2]N(C)C + O=[C]NCCO | 3.594
- hydroxy: CN(C)CC(=O)NCO | [CH2]N(C)C + O=[C]NCO | 3.597
- mercapto: CN(C)CC(=O)NCS | [CH2]N(C)C + O=[C]NCS | 3.609
- carbamoyl: CN(C)CC(=O)NCC(N)=O | [CH2]N(C)C + NC(=O)CN[C]=O | 3.615
- trifluoromethyl: CN(C)CC(=O)NCC(F)(F)F | [CH2]N(C)C + O=[C]NCC(F)(F)F | 3.627
- chloro: CN(C)CC(=O)NCCl | [CH2]N(C)C + O=[C]NCCl | 3.628
- cyano: CN(C)CC(=O)NCC#N | [CH2]N(C)C + N#CCN[C]=O | 3.636
- bromo: CN(C)CC(=O)NCBr | [CH2]N(C)C + O=[C]NCBr | 3.645
- methylsulfonyl: CN(C)CC(=O)NCS(C)(=O)=O | [CH2]N(C)C + CS(=O)(=O)CN[C]=O | 3.665
- nitro: CN(C)CC(=O)NC[N+](=O)[O-] | [CH2]N(C)C + O=[C]NC[N+](=O)[O-] | 3.711

- mercapto: O=C(O)[SiH2]OCS | O=C(O)[SiH2]O[CH]S + [H] | 4.041
- methoxymethyl: COCCO[SiH2]C(=O)O | COC[CH]O[SiH2]C(=O)O + [H] | 4.203
- chloro: O=C(O)[SiH2]OCCl | O=C(O)[SiH2]O[CH]Cl + [H] | 4.204
- tert-butyl: CC(C)(C)CO[SiH2]C(=O)O | CC(C)(C)[CH]O[SiH2]C(=O)O + [H] | 4.221
- bromo: O=C(O)[SiH2]OCBr | O=C(O)[SiH2]O[CH]Br + [H] | 4.242
- H: CO[SiH2]C(=O)O | [CH2]O[SiH2]C(=O)O + [H] | 4.244

- 2-thienyl: COC(Cc1cccs1)OC | COC([CH]c1cccs1)OC + [H] | 3.826
- 4-nitrophenyl: COC(Cc1ccc([N+](=O)[O-])cc1)OC | COC([CH]c1ccc([N+](=O)[O-])cc1)OC + [H] | 3.836
- isopropenyl: C=C(C)CC(OC)OC | C=C(C)[CH]C(OC)OC + [H] | 3.898
- 2-furyl: COC(Cc1ccco1)OC | COC([CH]c1ccco1)OC + [H] | 3.915
- ethynyl: C#CCC(OC)OC | C#C[CH]C(OC)OC + [H] | 3.919
- dimethylamino: COC(CN(C)C)OC | COC([CH]N(C)C)OC + [H] | 3.934
- 4-methylphenyl: COC(Cc1ccc(C)cc1)OC | COC([CH]c1ccc(C)cc1)OC + [H] | 3.943
- 4-(trifluoromethyl)phenyl: COC(Cc1ccc(C(F)(F)F)cc1)OC | COC([CH]c1ccc(C(F)(F)F)cc1)OC + [H] | 3.962
- 4-fluorophenyl: COC(Cc1ccc(F)cc1)OC | COC([CH]c1ccc(F)cc1)OC + [H] | 3.971
- phenyl: COC(Cc1ccccc1)OC | COC([CH]c1ccccc1)OC + [H] | 3.976
- acetamido: COC(CNC(C)=O)OC | COC([CH]NC(C)=O)OC + [H] | 4.035
- methylthio: COC(CSC)OC | COC([CH]SC)OC + [H] | 4.036
- formyl: COC(CC=O)OC | COC([CH]C=O)OC + [H] | 4.062
- hydroxy: COC(CO)OC | COC([CH]O)OC + [H] | 4.091
- acetyl: COC(CC(C)=O)OC | COC([CH]C(C)=O)OC + [H] | 4.130
- dimethylphosphino: COC(CP(C)C)OC | COC([CH]P(C)C)OC + [H] | 4.171
- dihydroxyboryl: COC(CB(O)O)OC | COC([CH]B(O)O)OC + [H] | 4.215
- carboxy: COC(CC(=O)O)OC | COC([CH]C(=O)O)OC + [H] | 4.224
- chloro: COC(CCl)OC | COC([CH]Cl)OC + [H] | 4.251
- methoxycarbonyl: COC(=O)CC(OC)OC | COC(=O)[CH]C(OC)OC + [H] | 4.252
- trimethylsilyl: COC(C[Si](C)(C)C)OC | COC([CH][Si](C)(C)C)OC + [H] | 4.261
- 2-hydroxyethyl: COC(CCCO)OC | COC([CH]CCO)OC + [H] | 4.276
- cyclobutyl: COC(CC1CCC1)OC | COC([CH]C1CCC1)OC + [H] | 4.290
- acetoxy: COC(COC(C)=O)OC | COC([CH]OC(C)=O)OC + [H] | 4.299
- silyl: COC(C[SiH3])OC | COC([CH][SiH3])OC + [H] | 4.304
- bromo: COC(CBr)OC | COC([CH]Br)OC + [H] | 4.306
- chloromethyl: COC(CCCl)OC | COC([CH]CCl)OC + [H] | 4.319
- methylsulfinyl: COC(CS(C)=O)OC | COC([CH]S(C)=O)OC + [H] | 4.320
- isopropyl: COC(CC(C)C)OC | COC([CH]C(C)C)OC + [H] | 4.335
- benzyl: COC(CCc1ccccc1)OC | COC([CH]Cc1ccccc1)OC + [H] | 4.340
- carboxymethyl: COC(CCC(=O)O)OC | COC([CH]CC(=O)O)OC + [H] | 4.346
- nitro: COC(C[N+](=O)[O-])OC | COC([CH][N+](=O)[O-])OC + [H] | 4.366
- 2-oxopropyl: COC(CCC(C)=O)OC | COC([CH]CC(C)=O)OC + [H] | 4.382
- methoxymethyl: COCCC(OC)OC | COC[CH]C(OC)OC + [H] | 4.393
- hydroxymethyl: COC(CCO)OC | COC([CH]CO)OC + [H] | 4.402
- cyanomethyl: COC(CCC#N)OC | COC([CH]CC#N)OC + [H] | 4.410
- fluoromethyl: COC(CCF)OC | COC([CH]CF)OC + [H] | 4.416
- H: COC(C)OC | [CH2]C(OC)OC + [H] | 4.463
- trifluoromethyl: COC(CC(F)(F)F)OC | COC([CH]C(F)(F)F)OC + [H] | 4.480
- methylsulfonyl: COC(CS(C)(=O)=O)OC | COC([CH]S(C)(=O)=O)OC + [H] | 4.483